Heats of reaction (calculated, isolated molecules, 298.15 K, machine-learned potential, ±3 kJ/mol)

reaction: heat of reaction (kJ/mol)
CC1CCN(C(=O)O)C(=O)C1 + N -> CC1CCN(C(N)=O)C(=O)C1 + O: -6
CC1CC(=O)N(C(N)=O)C(Cl)C1 + Cl -> CC1CCN(C(N)=O)C(=O)C1 + ClCl: 128
CC1(Cl)CCN(C(N)=O)C(=O)C1 + Cl -> CC1CCN(C(N)=O)C(=O)C1 + ClCl: 135
CC + CCN1CC(N(C)C)CC1=O -> CC(C)N1CC(N(C)C)CC1=O + C: -20
CN(C)C1CC(=O)N(C(C)(C)Cl)C1 + Cl -> CC(C)N1CC(N(C)C)CC1=O + ClCl: 126
CC(CCl)N1CC(N(C)C)CC1=O + Cl -> CC(C)N1CC(N(C)C)CC1=O + ClCl: 120